Conformers of C[C@@H]1CO[C@@H]2CC[C@H](P(C)C)S[C@@]2(NN)[C@@H]1C(C)(C)C (computed, gas phase, atoms numbered as in the SMILES, hydrogens last, machine-learned potential, ±0.1 kcal/mol)

conformer,shape,relative energy (kcal/mol)
1,C7-C8-P9-C10 -173°; S12-C13-N14-N15 -44°; C13-N14-N15-H40 82°; C13-C16-C17-C18 82°,0.00
2,C7-C8-P9-C10 168°; S12-C13-N14-N15 -2°; C13-N14-N15-H40 -44°; C13-C16-C17-C18 -158°; C1 on C2 axial; C6 on C5 equatorial; S12 on C13 equatorial; N14 on C13 axial; C17 on C16 equatorial; O4 on C5 equatorial; P9 on C8 axial; N14 on C13 axial; C16 on C13 equatorial,0.11
3,C7-C8-P9-C10 162°; S12-C13-N14-N15 64°; C13-N14-N15-H40 -100°; C13-C16-C17-C18 151°; C1 on C2 axial; C6 on C5 equatorial; S12 on C13 equatorial; N14 on C13 axial; C17 on C16 equatorial; O4 on C5 equatorial; P9 on C8 axial; N14 on C13 axial; C16 on C13 equatorial,0.72
4,C7-C8-P9-C10 63°; S12-C13-N14-N15 -45°; C13-N14-N15-H40 -160°; C13-C16-C17-C18 -161°,1.21
5,C7-C8-P9-C10 -69°; S12-C13-N14-N15 -174°; C13-N14-N15-H40 -160°; C13-C16-C17-C18 -63°,3.50